# Enthalpies of homolysis, calculated (gas phase, 298.15 K, some bonds left out, ±0.5 kcal/mol)

## C#Cc1cc(O)[nH]n1

bond	radicals formed	enthalpy of homolysis (kcal/mol)
C-C	[C]#C + Oc1c[c]n[nH]1	142.8
C-O	C#Cc1c[c][nH]n1 + hydroxyl radical ([OH])	115.8
C-H	[C]#Cc1cc(O)[nH]n1 + hydrogen atom ([H])	130.6
C-H	C#Cc1[c]c(O)[nH]n1 + hydrogen atom ([H])	121.8
O-H	C#Cc1cc([O])[nH]n1 + hydrogen atom ([H])	77.1
N-H	C#CC1=N[N]C(O)=C1 + hydrogen atom ([H])	93.1

## NCc1nsnc1F

bond	radicals formed	enthalpy of homolysis (kcal/mol)
C-N	amino radical ([NH2]) + [CH2]c1nsnc1F	74.2
C-C	[CH2]N + Fc1[c]nsn1	99.6
C-F	NCc1[c]nsn1 + fluorine atom ([F])	125.5
N-H	[NH]Cc1nsnc1F + hydrogen atom ([H])	101.2
C-H	N[CH]c1nsnc1F + hydrogen atom ([H])	76.2

## CP(C)c1cnon1

bond	radicals formed	enthalpy of homolysis (kcal/mol)
C-P	methyl radical ([CH3]) + C[P]c1cnon1	71.5
C-P	C[P]C + [c]1cnon1	93.9
C-H	[CH2]P(C)c1cnon1 + hydrogen atom ([H])	98.7
C-H	CP(C)c1[c]non1 + hydrogen atom ([H])	119.2

## N#CC1CCCC(C(N)=O)N1

bond	radicals formed	enthalpy of homolysis (kcal/mol)
C-C	[C]#N + NC(=O)C1CCC[CH]N1	111.8
C-C	N#CC1CCC[CH]N1 + N[C]=O	81.2
C-N	N#CC1CCCC([C]=O)N1 + amino radical ([NH2])	99.7
C-H	N#C[C]1CCCC(C(N)=O)N1 + hydrogen atom ([H])	83.2
C-H	N#CC1[CH]CCC(C(N)=O)N1 + hydrogen atom ([H])	101.0
C-H	N#CC1C[CH]CC(C(N)=O)N1 + hydrogen atom ([H])	99.6
C-H	N#CC1CC[CH]C(C(N)=O)N1 + hydrogen atom ([H])	99.8
N-H	N#CC1CCCC(C([NH])=O)N1 + hydrogen atom ([H])	115.0
N-H	N#CC1CCCC(C(N)=O)[N]1 + hydrogen atom ([H])	94.9